# Conformers (computed, gas phase, atoms numbered as in the SMILES, hydrogens last, machine-learned potential, ±0.1 kcal/mol)

## CC(=O)/C=N\OC(=O)C[C@@H]1CO1

conformer: shape, relative energy (kcal/mol)
1: C1-C2-C4-N5 69°; C4-N5-O6-C7 -167°; N5-O6-C7-O8 2°; O6-C7-C9-C10 -94°; C7-C9-C10-C11 145°, 0.00
2: C1-C2-C4-N5 -71°; C4-N5-O6-C7 169°; N5-O6-C7-O8 -4°; O6-C7-C9-C10 22°; C7-C9-C10-C11 137°, 0.13
3: C1-C2-C4-N5 19°; C4-N5-O6-C7 -173°; N5-O6-C7-O8 6°; O6-C7-C9-C10 -148°; C7-C9-C10-C11 150°, 0.26
4: C1-C2-C4-N5 -23°; C4-N5-O6-C7 176°; N5-O6-C7-O8 -5°; O6-C7-C9-C10 174°; C7-C9-C10-C11 -94°, 0.28
5: C1-C2-C4-N5 67°; C4-N5-O6-C7 -176°; N5-O6-C7-O8 4°; O6-C7-C9-C10 -179°; C7-C9-C10-C11 -95°, 1.06

## CC(=O)/C=N\OC(=O)CCC(=O)O

1: C1-C2-C4-N5 28°; C4-N5-O6-C7 -151°; N5-O6-C7-O8 9°; O6-C7-C9-C10 -144°; C7-C9-C10-C11 65°, 0.00
2: C1-C2-C4-N5 -8°; C4-N5-O6-C7 179°; N5-O6-C7-O8 177°; O6-C7-C9-C10 -174°; C7-C9-C10-C11 68°, 0.04
3: C1-C2-C4-N5 21°; C4-N5-O6-C7 -178°; N5-O6-C7-O8 -176°; O6-C7-C9-C10 173°; C7-C9-C10-C11 -68°, 0.05
4: C1-C2-C4-N5 68°; C4-N5-O6-C7 -150°; N5-O6-C7-O8 9°; O6-C7-C9-C10 -144°; C7-C9-C10-C11 65°, 0.28
5: C1-C2-C4-N5 112°; C4-N5-O6-C7 178°; N5-O6-C7-O8 2°; O6-C7-C9-C10 -43°; C7-C9-C10-C11 65°; hydrogen bond O13-H···O3 2.30 Å, 1.71

## CC(=O)/C=N/OC(=O)C[N+](=O)[O-]

1: C1-C2-C4-N5 -2°; C4-N5-O6-C7 -175°; N5-O6-C7-O8 -178°; O6-C7-C9-N10 61°; C7-C9-N10-O11 29°, 0.00
2: C1-C2-C4-N5 -2°; C4-N5-O6-C7 175°; N5-O6-C7-O8 -3°; O6-C7-C9-N10 176°; C7-C9-N10-O11 -88°, 1.00
3: C1-C2-C4-N5 1°; C4-N5-O6-C7 -179°; N5-O6-C7-O8 0°; O6-C7-C9-N10 2°; C7-C9-N10-O11 90°, 1.00
4: C1-C2-C4-N5 3°; C4-N5-O6-C7 -178°; N5-O6-C7-O8 3°; O6-C7-C9-N10 36°; C7-C9-N10-O11 65°, 1.07
5: C1-C2-C4-N5 0°; C4-N5-O6-C7 180°; N5-O6-C7-O8 -180°; O6-C7-C9-N10 180°; C7-C9-N10-O11 90°, 1.24

## CC(=O)/C=N\OC(=O)C[SiH3]

1: C1-C2-C4-N5 -5°; C4-N5-O6-C7 177°; N5-O6-C7-O8 180°; O6-C7-C9-Si10 -83°, 0.00
2: C1-C2-C4-N5 8°; C4-N5-O6-C7 180°; N5-O6-C7-O8 -179°; O6-C7-C9-Si10 -84°, 0.01
3: C1-C2-C4-N5 -68°; C4-N5-O6-C7 177°; N5-O6-C7-O8 -3°; O6-C7-C9-Si10 87°, 1.37
4: C1-C2-C4-N5 69°; C4-N5-O6-C7 -177°; N5-O6-C7-O8 6°; O6-C7-C9-Si10 89°, 1.63